**Reaction thermochemistry (calculated, gas phase, 298.15 K, ±3 kJ/mol)**

{"reaction": "CC(C)c1ccnc([N+](=O)[O-])n1 + 3 [H][H] = CC(C)c1ccnc(N)n1 + 2 O", "type": "reduction of the nitro group with hydrogen", "reaction_enthalpy_kj_per_mol": -525, "gibbs_energy_of_reaction_kj_per_mol": -511}
{"reaction": "CC(C)c1ccnc([N+](=O)[O-])n1 + ClCl = CC(CCl)c1ccnc([N+](=O)[O-])n1 + Cl", "type": "chlorination of a saturated carbon", "reaction_enthalpy_kj_per_mol": -119, "gibbs_energy_of_reaction_kj_per_mol": -116}
{"reaction": "CC(C)c1ccnc([N+](=O)[O-])n1 + O[N+](=O)[O-] = CC(C)c1cc([N+](=O)[O-])nc([N+](=O)[O-])n1 + O", "type": "nitration of the aromatic ring with nitric acid", "reaction_enthalpy_kj_per_mol": -101, "gibbs_energy_of_reaction_kj_per_mol": -95}
{"reaction": "CC(C)c1ccnc([N+](=O)[O-])n1 + ClCl = CC(C)(Cl)c1ccnc([N+](=O)[O-])n1 + Cl", "type": "chlorination of a saturated carbon", "reaction_enthalpy_kj_per_mol": -129, "gibbs_energy_of_reaction_kj_per_mol": -125}